Computed geometry (gas phase, Å, at the energy minimum)

C[N@]1[C@@H](S(C)(=O)=O)[C@@]1(OCC#N)C(F)(F)F, C7H9F3N2O3S

25
C[N@]1[C@@H](S(C)(=O)=O)[C@@]1(OCC#N)C(F)(F)F C7H9F3N2O3S
C -0.5202 -2.1488 -0.8899
C 0.6095 -0.1709 0.1162
H -0.9514 0.9339 2.3760
H -1.4519 -2.3232 -1.4207
S 2.0075 0.8883 -0.2626
O 3.1417 0.1946 0.2702
H 0.8888 -0.8277 0.9375
H 3.0211 1.4592 -2.2317
F -2.6384 1.1398 -1.0719
H 2.2769 -0.1609 -2.3446
F -1.6461 2.3126 0.4374
C 2.1346 0.8650 -2.0188
C -0.8411 0.1463 0.0254
H 0.2836 -2.6699 -1.4025
H -2.4288 0.0556 2.7974
H 1.2528 1.3061 -2.4663
O -1.6963 -0.4096 0.9637
C -1.4507 1.4198 -0.5357
O 1.6991 2.2127 0.1831
F -0.7045 1.9822 -1.4750
C -0.6616 -1.0535 3.0003
H -0.6077 -2.5269 0.1290
C -1.4597 -0.0267 2.3124
N -0.0329 -1.8800 3.5077
N -0.2243 -0.7179 -0.9365

Rotational constants (GHz): 0.553, 0.474, 0.353

CC[C@H](COC(F)(F)F)n1nnc(C(N)=O)c1CCO, C10H15F3N4O3

35
CC[C@H](COC(F)(F)F)n1nnc(C(N)=O)c1CCO C10H15F3N4O3
H 0.4291 1.4204 0.7764
C 2.9350 2.4503 0.6072
O 0.3258 -0.5349 2.3709
H 3.0963 0.5337 -0.3926
H 3.7315 2.9303 0.0428
H 2.0027 1.6564 -1.1635
C -0.8647 -0.3541 -0.6725
N 1.1696 -1.1792 -1.0844
F 1.1044 -2.4794 3.1204
C -2.1075 -1.9402 -2.2595
H -3.1047 2.2379 -0.4446
H -1.4235 2.3971 -0.9564
H 2.1005 0.5256 2.4304
C -0.9231 -1.3911 -1.5793
C -1.9342 0.4881 -0.0727
F 1.1904 -0.7660 4.4068
C -2.2733 1.7116 -0.9237
H 2.1794 3.2060 0.8238
H -2.6231 -3.4550 -3.5029
N 0.4561 -0.2517 -0.4100
H -3.0248 0.5197 -2.2624
C 2.3448 1.2971 -0.1929
H -1.6510 0.8004 0.9330
H -0.9413 -3.4217 -3.0326
O -2.5781 1.3788 -2.2553
C 1.1494 0.6500 0.5000
N -1.8792 -3.0718 -2.9509
F -0.7172 -1.6351 3.9025
C 0.4788 -1.3418 3.4305
O -3.2091 -1.4030 -2.1853
H -2.8247 -0.1326 0.0186
H 2.1456 -0.9829 1.4732
C 1.5475 -0.1137 1.7454
N 0.3307 -1.8702 -1.7938
H 3.3617 2.1207 1.5531

Rotational constants (GHz): 0.429, 0.215, 0.188

CN(C)[C@H](O)/C=C/C(=O)[C@H]1CO1, C8H13NO3

25
CN(C)[C@H](O)/C=C/C(=O)[C@H]1CO1 C8H13NO3
H 0.6521 -4.3733 -0.2591
C 0.9636 -1.0765 -0.6123
C -1.0216 2.2245 -0.9300
H 1.8550 -3.4648 -1.1798
H -0.0997 -2.2296 1.6961
H -1.3678 4.5278 1.6628
C 1.2151 -3.4427 -0.2993
C -0.6230 -2.3091 0.7325
N 0.2830 -2.3312 -0.4037
O -1.8877 1.9720 -1.7432
C -0.0316 -0.0064 -0.9548
O 1.8412 -0.6891 0.4370
H -1.5260 4.3455 -0.8416
O 0.2099 3.9876 0.3476
H 0.7991 1.5940 0.1521
H 1.6237 -1.2175 -1.4708
H -1.3186 -1.4763 0.6410
H 1.3076 -0.4160 1.1878
H 1.8503 -3.3777 0.5915
H -0.8081 2.7769 1.7594
C -0.9064 3.6817 1.1720
C 0.0112 1.2492 -0.5032
H -1.1985 -3.2326 0.7453
H -0.8229 -0.2937 -1.6376
C -1.0000 3.5775 -0.2898

Rotational constants (GHz): 1.988, 0.412, 0.384

CN(C)[C@H](O)/C=C\C(=O)[C@@H]1CO1, C8H13NO3

25
CN(C)[C@H](O)/C=C\C(=O)[C@@H]1CO1 C8H13NO3
O 0.0987 1.0305 -1.9763
H -3.7713 2.6920 -2.7141
H 2.8363 -2.2413 0.0595
C -1.0532 0.7919 -1.6434
H -2.5048 0.0710 -0.1941
C -2.1510 1.2096 -2.5706
H 0.4062 -0.4170 2.9160
N 1.4612 -1.3492 1.3543
H 3.1487 -2.4911 1.7794
C -3.2800 1.9929 -2.0512
C -1.4430 0.1400 -0.3842
H 3.5246 -0.9255 1.0336
O 1.5238 0.7898 0.3779
H -0.9976 -0.9046 1.3571
C 2.8202 -1.7645 1.0382
H 1.7048 -1.5022 3.4138
H 1.3019 1.2028 -0.4661
C -0.5834 -0.4152 0.4846
O -3.4364 0.6208 -2.3869
H 2.0861 0.1106 2.7732
H -1.8379 1.3527 -3.5968
C 1.4160 -0.7496 2.6822
H 1.1372 -0.9639 -0.6294
H -3.3249 2.2155 -0.9920
C 0.9178 -0.4959 0.3353

Rotational constants (GHz): 2.598, 0.409, 0.387

C=CCC(=O)/C=C\[C@H](O)B(O)O, C7H11BO4

23
C=CCC(=O)/C=C\[C@H](O)B(O)O C7H11BO4
C -0.1379 -0.5086 1.4796
H -2.1203 -1.9008 -3.8775
H -0.8991 3.2821 3.2437
C -1.2302 -1.9933 -3.2727
H 0.2149 2.2188 0.2302
H -0.9740 -2.9798 -2.9091
C -0.2235 -0.8243 0.1758
H -0.7507 0.0423 -3.3726
O -0.4880 2.4179 3.3115
H -0.7170 -1.0960 2.1832
O 1.0016 0.1154 3.4658
O 0.9916 0.9633 -0.8050
C 0.5518 -0.1769 -0.8890
H 1.0004 -2.0205 -1.8962
H 1.6132 -0.5430 -2.6801
H 1.6363 0.6509 1.5838
B -0.0344 1.9607 2.1089
C 0.6986 0.5431 2.1396
H -0.8434 -1.6588 -0.1242
H 0.6050 0.7482 4.0698
O -0.1936 2.6801 0.9823
C -0.4718 -0.9347 -2.9954
C 0.7705 -0.9860 -2.1519

Rotational constants (GHz): 1.932, 0.437, 0.402

CC(=O)[C@H]1N[C@H](NC[C@@H]2CCC[C@H]3CNCC[C@H]32)CCO1, C16H29N3O2

50
CC(=O)[C@H]1N[C@H](NC[C@@H]2CCC[C@H]3CNCC[C@H]32)CCO1 C16H29N3O2
C 2.0400 2.4529 -1.0793
C 0.2835 -2.3915 -0.6768
O -0.6736 3.4653 3.1909
N -0.0173 3.1301 0.1105
C 0.6937 -3.6255 -1.4868
C 0.3723 -2.6240 0.8293
H -1.6585 0.0259 1.7377
H -2.2648 -5.1461 -1.7612
H 1.0073 -1.6050 -0.9148
H 2.4542 1.7132 -1.7689
H 3.7482 2.5544 0.2496
H 0.0190 4.1027 -0.1714
C 0.1455 3.8785 2.4042
H 1.3883 -2.9353 1.0851
H 1.6666 -3.9849 -1.1463
H 0.0959 5.8694 3.1517
H -2.2775 -3.4068 -0.0189
C -1.6616 -0.7391 -0.2775
H 2.5767 1.2886 0.6623
N -0.2494 -4.7349 -1.4459
C -1.1227 -1.9259 -1.0993
H -2.7480 -0.7411 -0.4240
C 0.7137 2.9473 1.3401
H -3.0666 -2.7841 -1.4563
C 2.6890 2.3114 0.2891
C -1.2367 0.6302 -0.8041
H 0.8050 -3.3399 -2.5375
C -1.5825 -4.3003 -1.8461
N 0.1903 0.9188 -0.6892
C -0.0084 -1.3628 1.5948
H 0.5098 5.7507 1.4214
H -0.2866 -5.1155 -0.5083
H 0.5676 1.9162 1.6676
H -1.7538 1.3960 -0.2265
C -1.4199 -0.9115 1.2300
H 0.0451 2.6610 -1.8958
H 0.7026 -0.5710 1.3552
C 0.6390 5.2988 2.4057
H 0.0490 -1.5410 2.6701
H -2.1241 -1.6565 1.6114
H -0.2906 -3.4420 1.1272
O 2.1031 3.2187 1.2149
H 2.2660 3.4422 -1.4804
H 1.7073 5.3069 2.6149
H -1.0630 -1.6073 -2.1494
H -1.5308 -4.0351 -2.9067
H -1.5780 0.7260 -1.8470
C -2.1017 -3.1047 -1.0548
H 0.7159 0.3262 -1.3178
C 0.5215 2.3007 -0.9728

Rotational constants (GHz): 0.675, 0.151, 0.144